## Binding of pairs of molecules, computed (gas phase, best geometry found, against the relaxed molecules far apart, ±0.1 kcal/mol)

pair,binding energy (kcal/mol),closest contact
CSCF with C,1.4,H···H 2.56 Å
FF with C=CC=O,1.7,F···O 2.62 Å
O=COCBr with S,3.1,O···H 2.33 Å
BrCCC1CC1 with N,4.2,H···H 2.63 Å
ClC(Cl)Cl with Oc1ccccn1,5.2,H···N 2.17 Å
C[N+](=O)[O-] with NO,5.9,O···H 2.42 Å
NC[C@@H]1C=N1 with F,12.6,N···H 1.66 Å
[NH4+] with C1=CCC=C1,17.3,H···C 2.16 Å